Calculated reaction thermochemistry (isolated molecules, 298.15 K, machine-learned potential, ±3 kJ/mol)

{"reaction": "O=[N+]([O-])c1nnc(C(F)(F)F)o1 + water, O -> FC(F)(F)c1nnco1 + nitric acid, O[N+](=O)[O-]", "heat_of_reaction_kj_per_mol": 54.3, "gibbs_energy_of_reaction_kj_per_mol": 49.1, "log10_k": -8.6}
{"reaction": "Cc1nnno1 + fluoroform, FC(F)F -> FC(F)(F)c1nnno1 + methane, C", "heat_of_reaction_kj_per_mol": 43.8, "gibbs_energy_of_reaction_kj_per_mol": 51.3, "log10_k": -9.0}